**Acidities, computed (gas phase, 298.15 K, machine-learned potential, ±2 kJ/mol)**

CC(=O)c1ccc2ccoc2c1:

ion formed: atom; deprotonation enthalpy (kJ/mol)
[CH2-]C(=O)c1ccc2ccoc2c1: C; 1513.7

CC(C)(C)c1cc2ccc(C(=O)O)cc2o1:

CC(C)(C)c1cc2ccc(C(=O)[O-])cc2o1: O; 1424.5

CC(C)(C)c1cc2ccc(CO)cc2o1:

CC(C)(C)c1cc2ccc(C[O-])cc2o1: O; 1541.3

CC(C)(C)c1cc2ccc(N)cc2o1:

CC(C)(C)c1cc2ccc([NH-])cc2o1: N; 1526.0